Bond strengths (computed, isolated molecules, 298.15 K, from a machine-learned potential, ±0.02 eV):

NC(=O)COCB(O)O:

bond: radicals formed; bond dissociation enthalpy (eV)
C-N: [NH2] + O=[C]COCB(O)O; 4.382
C-C: N[C]=O + [CH2]OCB(O)O; 3.638
C-O: [CH2]C(N)=O + [O]CB(O)O; 3.471
C-O: NC(=O)C[O] + [CH2]B(O)O; 3.470
C-B: [CH2]OCC(N)=O + O[B]O; 4.339
B-O: NC(=O)COC[B]O + [OH]; 6.556
N-H: [NH]C(=O)COCB(O)O + [H]; 4.960
C-H: NC(=O)[CH]OCB(O)O + [H]; 3.873
C-H: NC(=O)CO[CH]B(O)O + [H]; 3.841
O-H: NC(=O)COCB([O])O + [H]; 5.024

CSCNC(=O)CNC(C)=O:

C-S: [CH3] + CC(=O)NCC(=O)NC[S]; 3.234
C-S: C[S] + [CH2]NC(=O)CNC(C)=O; 2.901
C-N: [CH2]SC + CC(=O)NCC([NH])=O; 3.953
C-N: CSC[NH] + CC(=O)NC[C]=O; 4.343
C-C: CSCN[C]=O + [CH2]NC(C)=O; 3.622
C-N: [CH2]C(=O)NCSC + CC([NH])=O; 4.078
C-N: CSCNC(=O)C[NH] + C[C]=O; 4.171
C-C: CSCNC(=O)CN[C]=O + [CH3]; 3.948
C-H: [CH2]SCNC(=O)CNC(C)=O + [H]; 4.105
C-H: CS[CH]NC(=O)CNC(C)=O + [H]; 3.964
N-H: CSC[N]C(=O)CNC(C)=O + [H]; 4.706
C-H: CSCNC(=O)[CH]NC(C)=O + [H]; 3.689
N-H: CSCNC(=O)C[N]C(C)=O + [H]; 4.704
C-H: [CH2]C(=O)NCC(=O)NCSC + [H]; 4.276

C#CC=C(C)CC=C:

C-C: [C]#C + [CH]=C(C)CC=C; 6.086
C-C: C#CC=[C]CC=C + [CH3]; 4.453
C-C: C#CC=[C]C + [CH2]C=C; 3.748
C-C: C#CC=C([CH2])C + [CH]=C; 3.596
C-H: [C]#CC=C(C)CC=C + [H]; 5.562
C-H: C#C[C]=C(C)CC=C + [H]; 4.463
C-H: C#CC=C([CH2])CC=C + [H]; 3.679
C-H: C#CC=C(C)[CH]C=C + [H]; 3.260
C-H: C#CC=C(C)C[C]=C + [H]; 4.690
C-H: [CH]=CCC(C)=CC#C + [H]; 4.836

CC(=O)NCNC(=O)CCN:

C-C: [CH3] + NCCC(=O)NCN[C]=O; 3.846
C-N: C[C]=O + [NH]CNC(=O)CCN; 4.314
C-N: CC([NH])=O + [CH2]NC(=O)CCN; 4.026
C-N: [CH2]NC(C)=O + [NH]C(=O)CCN; 4.119
C-N: CC(=O)NC[NH] + NCC[C]=O; 4.365
C-C: CC(=O)NCN[C]=O + [CH2]CN; 3.966
C-C: [CH2]C(=O)NCNC(C)=O + [CH2]N; 3.515
C-N: [CH2]CC(=O)NCNC(C)=O + [NH2]; 3.820
C-H: [CH2]C(=O)NCNC(=O)CCN + [H]; 4.259
N-H: CC(=O)[N]CNC(=O)CCN + [H]; 4.700
C-H: CC(=O)N[CH]NC(=O)CCN + [H]; 3.925
N-H: CC(=O)NC[N]C(=O)CCN + [H]; 4.841
C-H: CC(=O)NCNC(=O)[CH]CN + [H]; 4.181
C-H: CC(=O)NCNC(=O)C[CH]N + [H]; 4.013
N-H: CC(=O)NCNC(=O)CC[NH] + [H]; 4.359